Isomers (computed, isolated molecules, 298.15 K):

C12H16O (±2 kJ/mol):

isomer                        enthalpy above the lowest of these (kJ/mol)
C=CC/C=C/CO[C@@H](C#CC)C=C    31
C=C[C@@H](C#CC)OC/C=C/C(=C)C  0
C#C[C@@H](C=C)OC/C=C/C1CCC1   62
C#CC[C@@H](C=C)OC/C=C/C1CC1   56

C13H14O2 (±1 kJ/mol):

isomer                      enthalpy above the lowest of these (kJ/mol)
CC(=O)C/C=C/C(=O)Cc1ccccc1  0
CC(=O)C/C=C\C(=O)Cc1ccccc1  3

C14H21Br2N3O4 (±1.4 kJ/mol):

isomer                                                       enthalpy above the lowest of these (kJ/mol)
CC[C@@]1(OC[C@@](C)(CBr)c2onnc2Br)CCC[C@@H]([N+](=O)[O-])C1  2
CC[C@@]1(OC[C@](C)(CBr)c2onnc2Br)CCC[C@@H]([N+](=O)[O-])C1   0
CC[C@@]1(OC[C@@](C)(CBr)c2onnc2Br)CCC[C@H]([N+](=O)[O-])C1   9
CC[C@@]1(OC[C@](C)(CBr)c2onnc2Br)CCC[C@H]([N+](=O)[O-])C1    8

C7H10O2 (±0.8 kJ/mol):

isomer                   enthalpy above the lowest of these (kJ/mol)
O=C[C@@H]1CCC[C@H]1C=O   0
O=C[C@@H]1CCC[C@@H]1C=O  9

C14H21NO4S (±4 kJ/mol):

isomer                                              enthalpy above the lowest of these (kJ/mol)
CCOCOC(=O)[C@@]1(SC)CCCCc2oncc2C1                   94
O=C[C@@H]1[C@@H]2COCS[C@@H]2N[C@@H]1C(=O)OC1CCCCC1  0

C12H17N5O2S2 (±4 kJ/mol):

isomer                                              enthalpy above the lowest of these (kJ/mol)
CC(C)(C)CCc1cnncc1S(=O)(=O)Nc1csnn1                 182
CS[C@@H]1N[C@@H](C(=O)Nc2cncnc2)S[C@H]2CNCO[C@H]21  0
O=C(Nc1nc(S)nnc1CCO)[C@@H]1CS[C@H]2NCC[C@H]21       25